Bond dissociation enthalpy by substituent (computed, gas phase, 298.15 K, machine-learned potential, ±0.6 kcal/mol):

| substituent | molecule | product | bond dissociation enthalpy (kcal/mol) |
| --- | --- | --- | --- |
| bromo | CC(=O)ON1CCC(Br)CC1=O | CC(=O)ON1C[CH]C(Br)CC1=O + [H] | 98.0 |
| carbamoyl | CC(=O)ON1CCC(C(N)=O)CC1=O | CC(=O)ON1C[CH]C(C(N)=O)CC1=O + [H] | 98.7 |
| methylthio | CSC1CCN(OC(C)=O)C(=O)C1 | CSC1[CH]CN(OC(C)=O)C(=O)C1 + [H] | 99.1 |
| aminomethyl | CC(=O)ON1CCC(CN)CC1=O | CC(=O)ON1C[CH]C(CN)CC1=O + [H] | 99.1 |
| mercapto | CC(=O)ON1CCC(S)CC1=O | CC(=O)ON1C[CH]C(S)CC1=O + [H] | 99.2 |
| methylsulfonyl | CC(=O)ON1CCC(S(C)(=O)=O)CC1=O | CC(=O)ON1C[CH]C(S(C)(=O)=O)CC1=O + [H] | 99.3 |
| tert-butyl | CC(=O)ON1CCC(C(C)(C)C)CC1=O | CC(=O)ON1C[CH]C(C(C)(C)C)CC1=O + [H] | 99.9 |
| chloro | CC(=O)ON1CCC(Cl)CC1=O | CC(=O)ON1C[CH]C(Cl)CC1=O + [H] | 100.1 |
| isopropyl | CC(=O)ON1CCC(C(C)C)CC1=O | CC(=O)ON1C[CH]C(C(C)C)CC1=O + [H] | 100.1 |
| dimethylamino | CC(=O)ON1CCC(N(C)C)CC1=O | CC(=O)ON1C[CH]C(N(C)C)CC1=O + [H] | 100.1 |
| H | CC(=O)ON1CCCCC1=O | CC(=O)ON1C[CH]CCC1=O + [H] | 100.2 |
| ethyl | CCC1CCN(OC(C)=O)C(=O)C1 | CCC1[CH]CN(OC(C)=O)C(=O)C1 + [H] | 100.4 |
| benzyl | CC(=O)ON1CCC(Cc2ccccc2)CC1=O | CC(=O)ON1C[CH]C(Cc2ccccc2)CC1=O + [H] | 100.4 |
| phenyl | CC(=O)ON1CCC(c2ccccc2)CC1=O | CC(=O)ON1C[CH]C(c2ccccc2)CC1=O + [H] | 100.4 |
| cyclopropyl | CC(=O)ON1CCC(C2CC2)CC1=O | CC(=O)ON1C[CH]C(C2CC2)CC1=O + [H] | 100.6 |
| formyl | CC(=O)ON1CCC(C=O)CC1=O | CC(=O)ON1C[CH]C(C=O)CC1=O + [H] | 100.7 |
| vinyl | C=CC1CCN(OC(C)=O)C(=O)C1 | C=CC1[CH]CN(OC(C)=O)C(=O)C1 + [H] | 100.7 |
| acetyl | CC(=O)ON1CCC(C(C)=O)CC1=O | CC(=O)ON1C[CH]C(C(C)=O)CC1=O + [H] | 100.8 |
| methyl | CC(=O)ON1CCC(C)CC1=O | CC(=O)ON1C[CH]C(C)CC1=O + [H] | 100.8 |
| hydroxymethyl | CC(=O)ON1CCC(CO)CC1=O | CC(=O)ON1C[CH]C(CO)CC1=O + [H] | 100.9 |
| methoxycarbonyl | COC(=O)C1CCN(OC(C)=O)C(=O)C1 | COC(=O)C1[CH]CN(OC(C)=O)C(=O)C1 + [H] | 100.9 |
| carboxy | CC(=O)ON1CCC(C(=O)O)CC1=O | CC(=O)ON1C[CH]C(C(=O)O)CC1=O + [H] | 101.0 |
| fluoro | CC(=O)ON1CCC(F)CC1=O | CC(=O)ON1C[CH]C(F)CC1=O + [H] | 101.1 |
| acetoxy | CC(=O)OC1CCN(OC(C)=O)C(=O)C1 | CC(=O)OC1[CH]CN(OC(C)=O)C(=O)C1 + [H] | 101.2 |
| trifluoromethyl | CC(=O)ON1CCC(C(F)(F)F)CC1=O | CC(=O)ON1C[CH]C(C(F)(F)F)CC1=O + [H] | 101.3 |
| ethynyl | C#CC1CCN(OC(C)=O)C(=O)C1 | C#CC1[CH]CN(OC(C)=O)C(=O)C1 + [H] | 101.4 |
| methoxy | COC1CCN(OC(C)=O)C(=O)C1 | COC1[CH]CN(OC(C)=O)C(=O)C1 + [H] | 101.4 |
| acetamido | CC(=O)NC1CCN(OC(C)=O)C(=O)C1 | CC(=O)NC1[CH]CN(OC(C)=O)C(=O)C1 + [H] | 101.6 |
| cyano | CC(=O)ON1CCC(C#N)CC1=O | CC(=O)ON1C[CH]C(C#N)CC1=O + [H] | 101.6 |
| amino | CC(=O)ON1CCC(N)CC1=O | CC(=O)ON1C[CH]C(N)CC1=O + [H] | 101.6 |
| nitro | CC(=O)ON1CCC([N+](=O)[O-])CC1=O | CC(=O)ON1C[CH]C([N+](=O)[O-])CC1=O + [H] | 101.7 |
| hydroxy | CC(=O)ON1CCC(O)CC1=O | CC(=O)ON1C[CH]C(O)CC1=O + [H] | 101.9 |